# Isomers, calculated (isolated molecules, 298.15 K, machine-learned potential, ±0.2 kcal/mol)

## C6H9F3O2

| isomer | enthalpy above the lowest of these (kcal/mol) |
| --- | --- |
| OC[C@H]1CO[C@H](C(F)(F)F)C1 | 0.0 |
| OC[C@H]1CO[C@@H](C(F)(F)F)C1 | 0.9 |

## C6H12O5S2

| isomer | enthalpy above the lowest of these (kcal/mol) |
| --- | --- |
| CS(=O)(=O)[C@H]1CO[C@@H](S(C)(=O)=O)C1 | 0.7 |
| CS(=O)(=O)[C@H]1CO[C@H](S(C)(=O)=O)C1 | 0.0 |

## C6H10N2O2

| isomer | enthalpy above the lowest of these (kcal/mol) |
| --- | --- |
| COC/N=C/C=C/C(N)=O | 0.0 |
| COC/N=C\C=C\C(N)=O | 3.4 |
| COC/N=C/C=C\C(N)=O | 2.2 |
| COC/N=C\C=C/C(N)=O | 6.6 |

## C10H13NO2Si

| isomer | enthalpy above the lowest of these (kcal/mol) |
| --- | --- |
| COc1ccc(CC(=O)/N=C\[SiH3])cc1 | 0.0 |
| COc1ccc(CC(=O)/N=C/[SiH3])cc1 | 0.5 |

## C7H12O2Si

| isomer | enthalpy above the lowest of these (kcal/mol) |
| --- | --- |
| C=CCCC(=O)/C=C(\O)[SiH3] | 0.0 |
| C=CCCC(=O)/C=C(/O)[SiH3] | 3.7 |

## C6H5NO

| isomer | enthalpy above the lowest of these (kcal/mol) |
| --- | --- |
| C=C/C=C(\C#N)C=O | 0.0 |
| C=C/C=C(/C#N)C=O | 2.2 |